# Computed conformers of CO[C@@H]1CN(O)CCO1 (gas phase, atoms numbered as in the SMILES, hydrogens last, machine-learned potential, ±0.4 kJ/mol)

| conformer | shape | relative energy (kJ/mol) |
| --- | --- | --- |
| 1 | C1-O2-C3-C4 -172°; C4-N5-O6-H16 -121°; O2 on C3 axial; O6 on N5 equatorial | 0.00 |
| 2 | C1-O2-C3-C4 -174°; C4-N5-O6-H16 121°; O2 on C3 equatorial; O6 on N5 equatorial | 1.42 |
| 3 | C1-O2-C3-C4 -173°; C4-N5-O6-H16 -121°; O2 on C3 equatorial; O6 on N5 axial | 5.37 |
| 4 | C1-O2-C3-C4 60°; C4-N5-O6-H16 121°; O2 on C3 equatorial; O6 on N5 equatorial | 10.79 |
| 5 | C1-O2-C3-C4 -79°; C4-N5-O6-H16 -123°; O2 on C3 axial; O6 on N5 equatorial | 14.29 |